# Acidities (computed, gas phase, 298.15 K, from a machine-learned potential, ±1.8 kJ/mol)

## NC(O)CCO

{"ion_formed": "NC([O-])CCO", "atom": "O", "deprotonation_enthalpy_kj_per_mol": 1491.5}
{"ion_formed": "NC(O)CC[O-]", "atom": "O", "deprotonation_enthalpy_kj_per_mol": 1497.9}
{"ion_formed": "[NH-]C(O)CCO", "atom": "N", "deprotonation_enthalpy_kj_per_mol": 1551.9}

## NC(O)CCc1ccccc1

{"ion_formed": "NC([O-])CCc1ccccc1", "atom": "O", "deprotonation_enthalpy_kj_per_mol": 1526.2}
{"ion_formed": "[NH-]C(O)CCc1ccccc1", "atom": "N", "deprotonation_enthalpy_kj_per_mol": 1589.2}

## NCC(O)CCl

{"ion_formed": "NCC([O-])CCl", "atom": "O", "deprotonation_enthalpy_kj_per_mol": 1510.6}
{"ion_formed": "[NH-]CC(O)CCl", "atom": "N", "deprotonation_enthalpy_kj_per_mol": 1580.8}

## NCC(O)CF

{"ion_formed": "NCC([O-])CF", "atom": "O", "deprotonation_enthalpy_kj_per_mol": 1524.4}